## Bond dissociation enthalpies, computed (gas phase, 298.15 K, machine-learned potential, ±2 kJ/mol)

### COC(=O)c1cnc(CO)cn1

{"bond": "C-H", "radicals_formed": "COC(=O)c1[c]nc(CO)cn1 + [H]", "bond_dissociation_enthalpy_kj_per_mol": 461}
{"bond": "C-H", "radicals_formed": "COC(=O)c1cnc(CO)[c]n1 + [H]", "bond_dissociation_enthalpy_kj_per_mol": 448}
{"bond": "O-H", "radicals_formed": "COC(=O)c1cnc(C[O])cn1 + [H]", "bond_dissociation_enthalpy_kj_per_mol": 446}
{"bond": "C-O", "radicals_formed": "C[O] + O=[C]c1cnc(CO)cn1", "bond_dissociation_enthalpy_kj_per_mol": 423}
{"bond": "C-C", "radicals_formed": "CO[C]=O + OCc1cn[c]cn1", "bond_dissociation_enthalpy_kj_per_mol": 422}
{"bond": "C-H", "radicals_formed": "[CH2]OC(=O)c1cnc(CO)cn1 + [H]", "bond_dissociation_enthalpy_kj_per_mol": 416}
{"bond": "C-C", "radicals_formed": "COC(=O)c1cn[c]cn1 + [CH2]O", "bond_dissociation_enthalpy_kj_per_mol": 408}
{"bond": "C-O", "radicals_formed": "[CH3] + [O]C(=O)c1cnc(CO)cn1", "bond_dissociation_enthalpy_kj_per_mol": 372}
{"bond": "C-O", "radicals_formed": "[CH2]c1cnc(C(=O)OC)cn1 + [OH]", "bond_dissociation_enthalpy_kj_per_mol": 345}
{"bond": "C-H", "radicals_formed": "COC(=O)c1cnc([CH]O)cn1 + [H]", "bond_dissociation_enthalpy_kj_per_mol": 323}

### COC(=O)c1cnc(Cc2ccccc2)cn1

{"bond": "C-H", "radicals_formed": "COC(=O)c1cnc(Cc2cc[c]cc2)cn1 + [H]", "bond_dissociation_enthalpy_kj_per_mol": 473}
{"bond": "C-H", "radicals_formed": "COC(=O)c1cnc(Cc2c[c]ccc2)cn1 + [H]", "bond_dissociation_enthalpy_kj_per_mol": 471}
{"bond": "C-H", "radicals_formed": "COC(=O)c1cnc(Cc2[c]cccc2)cn1 + [H]", "bond_dissociation_enthalpy_kj_per_mol": 471}
{"bond": "C-H", "radicals_formed": "COC(=O)c1[c]nc(Cc2ccccc2)cn1 + [H]", "bond_dissociation_enthalpy_kj_per_mol": 455}
{"bond": "C-H", "radicals_formed": "COC(=O)c1cnc(Cc2ccccc2)[c]n1 + [H]", "bond_dissociation_enthalpy_kj_per_mol": 448}
{"bond": "C-O", "radicals_formed": "C[O] + O=[C]c1cnc(Cc2ccccc2)cn1", "bond_dissociation_enthalpy_kj_per_mol": 421}
{"bond": "C-C", "radicals_formed": "CO[C]=O + [c]1cnc(Cc2ccccc2)cn1", "bond_dissociation_enthalpy_kj_per_mol": 419}
{"bond": "C-H", "radicals_formed": "[CH2]OC(=O)c1cnc(Cc2ccccc2)cn1 + [H]", "bond_dissociation_enthalpy_kj_per_mol": 415}
{"bond": "C-C", "radicals_formed": "[CH2]c1cnc(C(=O)OC)cn1 + [c]1ccccc1", "bond_dissociation_enthalpy_kj_per_mol": 381}
{"bond": "C-C", "radicals_formed": "COC(=O)c1cn[c]cn1 + [CH2]c1ccccc1", "bond_dissociation_enthalpy_kj_per_mol": 369}
{"bond": "C-O", "radicals_formed": "[CH3] + [O]C(=O)c1cnc(Cc2ccccc2)cn1", "bond_dissociation_enthalpy_kj_per_mol": 369}
{"bond": "C-H", "radicals_formed": "COC(=O)c1cnc([CH]c2ccccc2)cn1 + [H]", "bond_dissociation_enthalpy_kj_per_mol": 342}

### COC(=O)c1cnc(N(C)C)cn1

{"bond": "C-H", "radicals_formed": "COC(=O)c1[c]nc(N(C)C)cn1 + [H]", "bond_dissociation_enthalpy_kj_per_mol": 453}
{"bond": "C-H", "radicals_formed": "COC(=O)c1cnc(N(C)C)[c]n1 + [H]", "bond_dissociation_enthalpy_kj_per_mol": 433}
{"bond": "C-C", "radicals_formed": "CO[C]=O + CN(C)c1cn[c]cn1", "bond_dissociation_enthalpy_kj_per_mol": 432}
{"bond": "C-O", "radicals_formed": "C[O] + CN(C)c1cnc([C]=O)cn1", "bond_dissociation_enthalpy_kj_per_mol": 417}
{"bond": "C-H", "radicals_formed": "[CH2]OC(=O)c1cnc(N(C)C)cn1 + [H]", "bond_dissociation_enthalpy_kj_per_mol": 414}
{"bond": "C-N", "radicals_formed": "COC(=O)c1cn[c]cn1 + C[N]C", "bond_dissociation_enthalpy_kj_per_mol": 413}
{"bond": "C-H", "radicals_formed": "[CH2]N(C)c1cnc(C(=O)OC)cn1 + [H]", "bond_dissociation_enthalpy_kj_per_mol": 381}
{"bond": "C-O", "radicals_formed": "[CH3] + CN(C)c1cnc(C([O])=O)cn1", "bond_dissociation_enthalpy_kj_per_mol": 364}
{"bond": "C-N", "radicals_formed": "C[N]c1cnc(C(=O)OC)cn1 + [CH3]", "bond_dissociation_enthalpy_kj_per_mol": 315}

### COC(=O)c1cnc(NC(C)=O)cn1

{"bond": "C-N", "radicals_formed": "COC(=O)c1cn[c]cn1 + CC([NH])=O", "bond_dissociation_enthalpy_kj_per_mol": 465}
{"bond": "C-H", "radicals_formed": "COC(=O)c1[c]nc(NC(C)=O)cn1 + [H]", "bond_dissociation_enthalpy_kj_per_mol": 459}
{"bond": "C-H", "radicals_formed": "COC(=O)c1cnc(NC(C)=O)[c]n1 + [H]", "bond_dissociation_enthalpy_kj_per_mol": 454}
{"bond": "N-H", "radicals_formed": "COC(=O)c1cnc([N]C(C)=O)cn1 + [H]", "bond_dissociation_enthalpy_kj_per_mol": 439}
{"bond": "C-C", "radicals_formed": "CO[C]=O + CC(=O)Nc1cn[c]cn1", "bond_dissociation_enthalpy_kj_per_mol": 425}
{"bond": "C-O", "radicals_formed": "C[O] + CC(=O)Nc1cnc([C]=O)cn1", "bond_dissociation_enthalpy_kj_per_mol": 421}
{"bond": "C-H", "radicals_formed": "[CH2]OC(=O)c1cnc(NC(C)=O)cn1 + [H]", "bond_dissociation_enthalpy_kj_per_mol": 415}
{"bond": "C-H", "radicals_formed": "[CH2]C(=O)Nc1cnc(C(=O)OC)cn1 + [H]", "bond_dissociation_enthalpy_kj_per_mol": 410}
{"bond": "C-C", "radicals_formed": "COC(=O)c1cnc(N[C]=O)cn1 + [CH3]", "bond_dissociation_enthalpy_kj_per_mol": 375}
{"bond": "C-O", "radicals_formed": "[CH3] + CC(=O)Nc1cnc(C([O])=O)cn1", "bond_dissociation_enthalpy_kj_per_mol": 369}
{"bond": "C-N", "radicals_formed": "COC(=O)c1cnc([NH])cn1 + C[C]=O", "bond_dissociation_enthalpy_kj_per_mol": 363}

### COC(=O)c1cnc(OC)cn1

{"bond": "C-H", "radicals_formed": "COC(=O)c1[c]nc(OC)cn1 + [H]", "bond_dissociation_enthalpy_kj_per_mol": 459}
{"bond": "C-H", "radicals_formed": "COC(=O)c1cnc(OC)[c]n1 + [H]", "bond_dissociation_enthalpy_kj_per_mol": 450}
{"bond": "C-O", "radicals_formed": "COC(=O)c1cn[c]cn1 + C[O]", "bond_dissociation_enthalpy_kj_per_mol": 441}
{"bond": "C-C", "radicals_formed": "CO[C]=O + COc1cn[c]cn1", "bond_dissociation_enthalpy_kj_per_mol": 430}
{"bond": "C-O", "radicals_formed": "C[O] + COc1cnc([C]=O)cn1", "bond_dissociation_enthalpy_kj_per_mol": 420}
{"bond": "C-H", "radicals_formed": "[CH2]OC(=O)c1cnc(OC)cn1 + [H]", "bond_dissociation_enthalpy_kj_per_mol": 415}
{"bond": "C-H", "radicals_formed": "[CH2]Oc1cnc(C(=O)OC)cn1 + [H]", "bond_dissociation_enthalpy_kj_per_mol": 414}
{"bond": "C-O", "radicals_formed": "[CH3] + COc1cnc(C([O])=O)cn1", "bond_dissociation_enthalpy_kj_per_mol": 368}
{"bond": "C-O", "radicals_formed": "COC(=O)c1cnc([O])cn1 + [CH3]", "bond_dissociation_enthalpy_kj_per_mol": 312}

### COC(=O)c1cnc([N+](=O)[O-])cn1

{"bond": "C-H", "radicals_formed": "COC(=O)c1[c]nc([N+](=O)[O-])cn1 + [H]", "bond_dissociation_enthalpy_kj_per_mol": 464}
{"bond": "C-H", "radicals_formed": "COC(=O)c1cnc([N+](=O)[O-])[c]n1 + [H]", "bond_dissociation_enthalpy_kj_per_mol": 459}
{"bond": "C-O", "radicals_formed": "C[O] + O=[C]c1cnc([N+](=O)[O-])cn1", "bond_dissociation_enthalpy_kj_per_mol": 427}
{"bond": "C-C", "radicals_formed": "CO[C]=O + O=[N+]([O-])c1cn[c]cn1", "bond_dissociation_enthalpy_kj_per_mol": 419}
{"bond": "C-H", "radicals_formed": "[CH2]OC(=O)c1cnc([N+](=O)[O-])cn1 + [H]", "bond_dissociation_enthalpy_kj_per_mol": 417}
{"bond": "C-O", "radicals_formed": "[CH3] + [O]C(=O)c1cnc([N+](=O)[O-])cn1", "bond_dissociation_enthalpy_kj_per_mol": 377}
{"bond": "C-N", "radicals_formed": "COC(=O)c1cn[c]cn1 + O=[N+][O-]", "bond_dissociation_enthalpy_kj_per_mol": 266}

### COC(=O)c1cnccn1

{"bond": "C-H", "radicals_formed": "COC(=O)c1[c]nccn1 + [H]", "bond_dissociation_enthalpy_kj_per_mol": 457}
{"bond": "C-H", "radicals_formed": "COC(=O)c1cn[c]cn1 + [H]", "bond_dissociation_enthalpy_kj_per_mol": 451}
{"bond": "C-H", "radicals_formed": "COC(=O)c1cnc[c]n1 + [H]", "bond_dissociation_enthalpy_kj_per_mol": 450}
{"bond": "C-O", "radicals_formed": "C[O] + O=[C]c1cnccn1", "bond_dissociation_enthalpy_kj_per_mol": 422}
{"bond": "C-C", "radicals_formed": "CO[C]=O + [c]1cnccn1", "bond_dissociation_enthalpy_kj_per_mol": 416}
{"bond": "C-H", "radicals_formed": "[CH2]OC(=O)c1cnccn1 + [H]", "bond_dissociation_enthalpy_kj_per_mol": 416}
{"bond": "C-O", "radicals_formed": "[CH3] + [O]C(=O)c1cnccn1", "bond_dissociation_enthalpy_kj_per_mol": 371}

### COc1cnc(-c2ccccc2)cn1

{"bond": "C-C", "radicals_formed": "COc1cn[c]cn1 + [c]1ccccc1", "bond_dissociation_enthalpy_kj_per_mol": 486}
{"bond": "C-H", "radicals_formed": "COc1cnc(-c2cc[c]cc2)cn1 + [H]", "bond_dissociation_enthalpy_kj_per_mol": 472}
{"bond": "C-H", "radicals_formed": "COc1cnc(-c2c[c]ccc2)cn1 + [H]", "bond_dissociation_enthalpy_kj_per_mol": 471}
{"bond": "C-H", "radicals_formed": "COc1cnc(-c2[c]cccc2)cn1 + [H]", "bond_dissociation_enthalpy_kj_per_mol": 466}
{"bond": "C-H", "radicals_formed": "COc1[c]nc(-c2ccccc2)cn1 + [H]", "bond_dissociation_enthalpy_kj_per_mol": 448}
{"bond": "C-H", "radicals_formed": "COc1cnc(-c2ccccc2)[c]n1 + [H]", "bond_dissociation_enthalpy_kj_per_mol": 445}
{"bond": "C-O", "radicals_formed": "C[O] + [c]1cnc(-c2ccccc2)cn1", "bond_dissociation_enthalpy_kj_per_mol": 436}
{"bond": "C-H", "radicals_formed": "[CH2]Oc1cnc(-c2ccccc2)cn1 + [H]", "bond_dissociation_enthalpy_kj_per_mol": 412}
{"bond": "C-O", "radicals_formed": "[CH3] + [O]c1cnc(-c2ccccc2)cn1", "bond_dissociation_enthalpy_kj_per_mol": 289}